## Electron affinities of radicals, computed (isolated molecules, 298.15 K, ±0.6 kcal/mol)

radical: anion, electron affinity (kcal/mol)
- CP(C)[CH]C(=O)NCCc1ccccc1: CP(C)[CH-]C(=O)NCCc1ccccc1, 45.1
- CP(C)CC(=O)[N]CCc1ccccc1: CP(C)CC(=O)[N-]CCc1ccccc1, 69.3
- [CH2]C(=O)c1nnc(NO)nc1F: [CH2-]C(=O)c1nnc(NO)nc1F, 59.3
- CC(=O)c1nnc([N]O)nc1F: CC(=O)c1nnc([N-]O)nc1F, 75.9
- CC(=O)c1nnc(N[O])nc1F: CC(=O)c1nnc(N[O-])nc1F, 61.0
- [CH2]C(=O)Nc1cccc(S(=O)(=O)NCN)c1: [CH2-]C(=O)Nc1cccc(S(=O)(=O)NCN)c1, 54.4
- CC(=O)[N]c1cccc(S(=O)(=O)NCN)c1: CC(=O)[N-]c1cccc(S(=O)(=O)NCN)c1, 74.0
- CC(=O)Nc1cccc(S(=O)(=O)[N]CN)c1: CC(=O)Nc1cccc(S(=O)(=O)[N-]CN)c1, 79.9
- [CH2]C(=O)NCC=C=COC(F)(F)F: [CH2-]C(=O)NCC=C=COC(F)(F)F, 44.0
- CC(=O)[N]CC=C=COC(F)(F)F: CC(=O)[N-]CC=C=COC(F)(F)F, 72.0
- [CH2]C(=O)c1cccc(CN)c1CN: [CH2-]C(=O)c1cccc(CN)c1CN, 55.2
- CC(=O)c1cccc(C[NH])c1CN: CC(=O)c1cccc(C[NH-])c1CN, 35.2
- CC(=O)c1cccc(CN)c1C[NH]: CC(=O)c1cccc(CN)c1C[NH-], 39.5
- [CH2]S(=O)(=O)CC(=O)NCCc1ccccc1: [CH2-]S(=O)(=O)CC(=O)NCCc1ccccc1, 61.0
- CS(=O)(=O)[CH]C(=O)NCCc1ccccc1: CS(=O)(=O)[CH-]C(=O)NCCc1ccccc1, 72.3
- CS(=O)(=O)CC(=O)[N]CCc1ccccc1: CS(=O)(=O)CC(=O)[N-]CCc1ccccc1, 80.9
- [CH2]C(=O)N1CCC(C(=O)O)CC1: [CH2-]C(=O)N1CCC(C(=O)O)CC1, 40.9
- CC(=O)N1CC[C](C(=O)O)CC1: CC(=O)N1CC[C-](C(=O)O)CC1, 44.0
- CC(=O)N1CCC(C([O])=O)CC1: CC(=O)N1CCC(C(=O)[O-])CC1, 86.9
- [NH]CNC(=O)OCC(F)(F)F: [NH-]CNC(=O)OCC(F)(F)F, 38.1
- NC[N]C(=O)OCC(F)(F)F: NC[N-]C(=O)OCC(F)(F)F, 74.6
- CCCC[C](C)S(C)(=O)=O: CCCC[C-](C)S(C)(=O)=O, 40.9
- [CH2]S(=O)(=O)C(C)CCCC: [CH2-]S(=O)(=O)C(C)CCCC, 52.6